## Heats of reaction (calculated, gas phase, 298.15 K, ±0.03 eV)

| reaction | heat of reaction (eV) |
| --- | --- |
| NC(=O)c1cc(CO)no1 + methane, C → Cc1cc(CO)no1 + formamide, NC=O | 0.225 |
| NC(=O)c1cc(CO)no1 + chlorine, ClCl → NC(=O)c1onc(CO)c1Cl + hydrogen chloride, Cl | -1.009 |
| NC(=O)c1cc(CO)no1 + chlorine, ClCl → NC(=O)c1cc(C(O)Cl)no1 + hydrogen chloride, Cl | -1.357 |
| NC(=O)c1cc(CO)no1 → NC(=O)c1cc(C=O)no1 + hydrogen, [H][H] | 0.793 |
| NC(=O)c1cc(CO)no1 + water, O → ammonia, N + O=C(O)c1cc(CO)no1 | 0.217 |
| NC(=O)c1cc(CO)no1 + nitric acid, O[N+](=O)[O-] → NC(=O)c1onc(CO)c1[N+](=O)[O-] + water, O | -0.881 |